Reaction enthalpies from bond strengths (computed, isolated molecules, 298.15 K, bond dissociation enthalpies in kcal/mol, from a machine-learned potential, ±0.5 kcal/mol)

CC(C)C1CCNC(=O)C1 + CCl -> C + CC(C)C1CC(=O)NCC1Cl; broken H-C in CC(C)C1CCNC(=O)C1 99.6, C-Cl in CCl 83.6; formed H-C in C 104.7, C-Cl in CC(C)C1CC(=O)NCC1Cl 84.9; ΔH 183.2 - 189.6 = -6.4 kcal/mol